Computed positions (Å) and forces (eV/Å, ±0.009), distorted molecules. Atoms in the order of the SMILES, hydrogens last

## C=C/C=C(/C(=C)C)C(=O)CCO

Energy above the relaxed shape: 2.253 eV

C1: at (0.040, -3.627, 1.190); force (1.048, 2.693, -1.863)
C2: at (-0.189, -2.415, 0.540); force (-2.073, -3.017, 2.385)
C3: at (0.796, -1.486, 0.226); force (2.601, 0.612, -0.436)
C4: at (0.567, -0.256, -0.307); force (3.787, -1.322, 0.599)
C5: at (1.709, 0.666, -0.650); force (-4.760, 1.566, -0.175)
C6: at (1.317, 1.882, -1.149); force (3.570, 0.225, -0.653)
C7: at (3.035, 0.267, -0.347); force (5.234, -1.038, -0.767)
C8: at (-0.752, 0.190, -0.415); force (-6.828, 1.973, -4.402)
O9: at (-1.507, -0.018, -1.477); force (3.278, 0.236, 3.916)
C10: at (-1.404, 1.085, 0.675); force (-1.298, -4.541, 0.087)
C11: at (-2.819, 1.494, 0.387); force (-1.093, -0.056, -4.228)
O12: at (-2.854, 2.407, -0.801); force (0.855, -2.402, -1.452)
H13: at (1.060, -3.960, 1.353); force (-0.152, -0.059, 0.111)
H14: at (-0.763, -4.267, 1.382); force (-0.936, -0.833, 0.444)
H15: at (-1.258, -2.156, 0.457); force (0.638, 0.013, -0.379)
H16: at (1.859, -1.825, 0.426); force (-1.332, 0.556, -0.395)
H17: at (2.208, 2.577, -1.448); force (-1.978, -1.027, 0.596)
H18: at (0.322, 2.174, -1.449); force (-0.063, -0.129, 0.212)
H19: at (3.246, -0.022, 0.727); force (-0.454, 0.579, -1.094)
H20: at (3.321, -0.735, -0.948); force (-0.510, 2.251, 1.115)
H21: at (3.841, 1.135, -0.673); force (-2.029, -2.289, 0.836)
H22: at (-1.480, 0.358, 1.540); force (0.370, 0.815, -0.357)
H23: at (-0.766, 1.846, 0.924); force (1.419, 2.025, 0.693)
H24: at (-3.209, 2.163, 1.083); force (-0.561, 0.531, 1.743)
H25: at (-3.604, 0.672, 0.109); force (1.855, 1.039, 1.069)
H26: at (-2.629, 1.798, -1.610); force (-0.586, 1.600, 2.397)

## C[Si](C)(C)/C=C\c1cccc(OC(F)(F)F)c1

Energy above the relaxed shape: 6.760 eV

C1: at (0.081, 1.799, 0.824); force (-0.639, -7.291, 0.083)
Si2: at (-1.666, 1.044, 1.018); force (0.401, -3.049, -1.612)
C3: at (-2.536, 1.064, -0.682); force (4.761, 3.953, -1.542)
C4: at (-2.765, 1.809, 2.310); force (2.596, 2.358, -3.118)
C5: at (-1.556, -0.916, 1.459); force (-1.614, 2.863, 1.197)
C6: at (-0.609, -1.805, 1.399); force (2.242, -2.505, -1.482)
C7: at (0.635, -1.730, 0.515); force (-0.110, -1.790, 5.534)
C8: at (1.760, -2.141, 1.320); force (1.996, 6.924, -18.427)
C9: at (3.056, -1.917, 0.420); force (-6.270, -0.628, -1.066)
C10: at (2.824, -1.645, -0.983); force (-0.145, 1.972, 2.167)
C11: at (1.605, -1.096, -1.541); force (4.024, -2.353, 0.940)
O12: at (1.466, -0.836, -2.840); force (0.471, 1.744, -3.306)
C13: at (1.517, 0.531, -3.255); force (8.505, -6.228, 4.828)
F14: at (0.663, 1.143, -2.721); force (-6.009, 5.248, 3.708)
F15: at (2.869, 1.010, -2.700); force (-2.870, -0.525, -1.324)
F16: at (1.554, 0.627, -4.452); force (0.286, 0.303, -5.929)
C17: at (0.569, -1.275, -0.792); force (-4.385, -0.009, 2.970)
H18: at (0.587, 1.641, 1.720); force (1.030, -0.115, 1.581)
H19: at (0.662, 1.319, 0.026); force (-0.375, 0.305, 0.148)
H20: at (-0.100, 2.715, 0.686); force (-0.786, 7.302, -1.315)
H21: at (-1.841, 0.641, -1.526); force (-1.493, 0.537, 1.603)
H22: at (-2.712, 2.197, -1.009); force (0.515, -2.046, 0.640)
H23: at (-3.459, 0.692, -0.684); force (-3.550, -2.035, -0.106)
H24: at (-2.115, 1.789, 3.128); force (-0.032, -0.324, 2.045)
H25: at (-3.675, 1.294, 2.212); force (-1.297, -0.084, 0.670)
H26: at (-2.655, 2.885, 1.898); force (-1.190, -1.355, 0.854)
H27: at (-2.223, -1.297, 2.231); force (-0.846, 0.694, -0.094)
H28: at (-0.720, -2.755, 2.014); force (0.385, 1.150, -0.871)
H29: at (1.858, -2.465, 2.132); force (0.670, -4.553, 12.066)
H30: at (3.973, -2.190, 0.794); force (2.099, -0.430, 0.532)
H31: at (3.609, -1.423, -1.629); force (1.846, -0.298, -0.772)
H32: at (-0.451, -1.086, -1.069); force (-0.214, 0.268, -0.601)